Distorted molecules, computed positions (Å), displacements from the relaxed shape (Å), forces (eV/Å, ±0.009) and work on the way back, half of force times distance (eV). Atoms in the order of the SMILES, hydrogens last

# C=C(C)[C@@H]1C(=O)OC[C@@H]1[S@@](C)=O

24
positions, displacements, forces, work
C 1.762 0.699 1.436 0.019 0.002 -0.116 -5.137 -2.330 6.016 0.400
C 0.635 -0.227 1.386 -0.082 -0.079 -0.062 6.540 4.702 0.106 0.457
C -0.175 -0.424 2.529 0.033 0.004 -0.069 1.063 -1.957 4.259 0.133
C 0.381 -0.967 0.193 -0.013 -0.039 -0.006 -2.896 1.596 -1.461 0.008
C 1.275 -0.737 -0.996 -0.063 0.079 -0.002 -0.651 -2.158 1.250 0.066
O 2.432 -0.838 -1.014 -0.093 -0.164 -0.019 5.188 0.819 1.527 0.323
O 0.717 -0.850 -2.132 0.088 0.087 0.009 -6.575 0.072 -1.729 0.294
C -0.851 -1.091 -1.775 -0.081 0.022 0.097 0.523 -2.696 -5.091 0.298
C -1.118 -0.679 -0.426 -0.146 -0.023 0.011 4.577 1.122 -0.384 0.349
S -1.658 0.977 -0.299 -0.096 -0.099 0.053 -0.932 3.975 -2.731 0.224
C -0.173 2.006 -1.405 0.088 0.103 -0.130 -2.052 -1.036 3.988 0.403
O -2.844 1.230 -1.282 -0.085 0.142 -0.052 1.762 -1.222 1.850 0.210
H 1.944 1.135 2.595 0.028 -0.085 0.113 -0.350 -0.923 -3.621 0.170
H 2.454 0.802 0.708 0.016 -0.057 -0.035 1.981 0.428 -2.160 -0.041
H -1.156 -0.304 2.287 0.087 -0.117 -0.060 -3.010 1.033 -0.291 0.183
H 0.133 0.115 3.496 0.060 -0.043 0.026 -0.547 -0.402 -1.797 0.031
H -0.207 -1.507 2.856 -0.031 -0.021 -0.011 0.466 0.680 -0.419 0.012
H 0.314 -1.995 0.416 -0.095 -0.001 -0.047 0.313 -1.473 0.029 0.015
H -0.994 -2.259 -1.983 0.023 -0.092 0.010 0.429 2.511 0.628 0.107
H -1.446 -0.559 -2.575 -0.103 -0.035 0.008 0.803 -0.425 0.904 0.030
H -1.802 -1.215 0.074 -0.015 -0.021 0.029 -2.557 -2.184 1.594 -0.065
H 0.640 1.858 -0.742 -0.043 0.024 -0.002 1.096 0.342 0.173 0.020
H -0.647 2.957 -1.369 -0.069 0.016 -0.037 -0.120 0.619 -0.198 -0.013
H -0.161 1.481 -2.275 0.027 -0.001 0.000 0.088 -1.089 -2.440 -0.002

Sum of the work: 3.612 eV. Energy above the relaxed shape: 3.946 eV

# CC[C@@H]1N[C@@H]1c1ccc(OC)cc1

28
positions, displacements, forces, work
C 1.623 0.642 2.777 0.042 0.035 0.065 -1.721 -2.307 -3.347 0.185
C 0.832 1.674 2.014 -0.031 -0.063 0.027 0.761 2.458 -0.366 0.094
C 1.585 2.183 0.768 -0.045 -0.006 -0.011 2.017 -0.365 1.004 0.050
N 0.898 2.810 -0.333 0.028 -0.035 -0.041 -1.403 1.626 0.365 0.056
C 1.425 1.517 -0.567 -0.049 -0.012 -0.018 3.826 0.311 -1.181 0.085
C 0.594 0.366 -0.843 0.036 -0.014 -0.072 -1.894 0.279 0.927 0.069
C 1.149 -0.889 -0.934 0.058 0.013 0.002 -1.740 -1.931 -0.480 0.063
C 0.291 -2.043 -1.109 0.020 -0.045 0.019 -0.684 3.558 0.171 0.085
C -1.107 -1.832 -1.157 0.009 0.001 0.003 0.896 0.240 0.437 -0.005
O -1.803 -3.018 -1.302 0.039 -0.049 0.049 -2.753 1.916 -0.535 0.114
C -3.330 -2.783 -1.445 -0.083 0.043 -0.038 3.983 -3.407 5.411 0.341
C -1.656 -0.504 -0.986 0.007 0.061 0.019 -2.226 -2.685 -0.311 0.093
C -0.812 0.552 -0.787 0.008 0.021 0.027 1.085 -1.270 -0.879 0.021
H 1.089 0.252 3.588 0.054 -0.049 -0.014 -0.784 -0.277 1.421 0.024
H 1.682 -0.251 2.056 0.001 0.011 -0.005 0.366 1.023 1.017 -0.003
H 2.575 0.913 3.060 -0.006 0.001 0.037 2.003 0.813 0.514 -0.004
H 0.715 2.594 2.635 -0.006 0.004 -0.019 -0.339 -0.641 -0.213 -0.002
H -0.146 1.341 1.679 -0.017 -0.073 0.008 -0.075 -0.189 0.249 -0.009
H 2.657 2.600 0.958 0.037 0.016 -0.028 -1.946 -0.908 -0.118 0.042
H 1.453 3.577 -0.707 0.028 0.008 0.025 -0.233 -0.455 -0.124 0.007
H 2.389 1.536 -1.168 0.023 0.022 -0.003 -1.108 -0.297 0.728 0.017
H 2.207 -0.989 -0.862 0.042 0.053 0.051 0.585 -0.213 -0.101 -0.004
H 0.606 -3.020 -1.285 -0.071 -0.029 -0.030 0.838 -1.325 -0.026 0.010
H -3.569 -2.216 -2.193 -0.025 -0.044 0.034 -1.021 3.585 -4.173 0.137
H -3.696 -2.482 -0.460 -0.055 -0.050 0.008 0.039 0.372 -0.384 0.012
H -3.659 -3.761 -1.597 -0.016 0.060 -0.021 -0.592 -1.515 -0.390 0.037
H -2.820 -0.430 -1.010 -0.090 -0.020 0.022 2.420 0.264 0.125 0.110
H -1.216 1.513 -0.708 0.022 -0.008 -0.012 -0.302 1.336 0.261 0.010

Sum of the work: 1.636 eV. Energy above the relaxed shape: 1.644 eV

# O=C(NBr)NCCl

11
positions, displacements, forces, work
O 0.236 -0.648 -1.638 0.008 0.032 0.025 -1.528 1.375 1.409 -0.034
C -0.361 0.145 -0.827 -0.084 0.083 0.024 8.252 -10.756 2.946 0.758
N -0.959 1.075 -1.312 0.100 -0.062 -0.016 -6.533 7.849 1.686 0.583
Br -1.170 2.693 -0.144 0.005 0.010 0.111 -0.093 -0.898 -0.893 0.054
N -0.213 -0.112 0.550 0.036 0.030 0.051 -1.045 0.412 -1.288 0.045
C 0.580 -1.124 1.098 -0.035 0.007 0.066 5.024 0.664 -10.378 0.428
Cl 2.372 -0.501 1.480 0.104 -0.003 0.099 -1.277 -0.389 -0.189 0.075
H -0.660 1.378 -2.142 0.118 -0.013 0.092 1.181 1.319 -4.004 0.123
H -0.549 0.613 1.144 -0.006 0.007 0.041 -0.079 0.172 0.597 -0.013
H 0.816 -2.082 0.312 0.081 -0.155 0.003 -0.969 3.114 2.072 0.277
H 0.284 -1.446 1.909 0.050 0.055 -0.066 -2.934 -2.862 8.042 0.417

Sum of the work: 2.715 eV. Energy above the relaxed shape: 2.548 eV

# C#C/C=C/S[C@@H](C=C)P(C)C

24
positions, displacements, forces, work
C -2.746 4.430 1.486 0.047 -0.084 0.076 -16.618 10.022 11.012 0.393
C -1.942 3.978 0.921 -0.053 0.037 0.073 15.853 -9.893 -10.507 0.987
C -0.802 3.191 0.267 0.004 -0.101 0.073 -0.002 2.094 -2.191 0.186
C -0.970 1.891 -0.265 -0.126 -0.100 -0.128 0.264 2.966 3.203 0.370
S 0.486 1.153 -0.895 0.059 -0.061 0.147 -0.898 0.459 -0.930 0.109
C 0.182 -0.549 -0.486 -0.046 -0.052 -0.045 0.057 0.118 2.751 0.066
C -1.141 -1.110 -0.925 -0.072 -0.041 -0.024 6.070 2.389 -4.999 0.208
C -1.963 -1.419 -0.061 0.070 0.056 0.012 -8.769 -3.643 3.587 0.387
P 1.590 -1.487 -1.099 -0.079 -0.018 0.020 1.924 -0.267 -0.010 0.074
C 3.124 -0.715 -0.167 0.122 0.063 -0.104 -12.515 5.070 4.330 0.829
C 1.336 -3.022 -0.114 -0.026 0.010 0.093 4.451 -0.864 -6.226 0.352
H -3.647 5.025 2.017 -0.056 0.014 0.114 2.904 -1.998 -1.614 0.187
H 0.159 3.946 -0.168 0.093 0.056 -0.127 -2.796 -2.550 1.614 0.304
H -1.865 1.382 0.185 -0.158 0.001 0.085 1.044 -0.084 -1.114 0.130
H 0.205 -0.540 0.665 -0.077 -0.054 0.015 -0.045 -0.306 -1.370 0.000
H -1.191 -1.176 -2.019 0.014 -0.042 -0.044 -0.708 0.079 0.472 0.017
H -3.109 -1.791 -0.475 -0.151 0.096 -0.026 3.324 0.884 1.565 0.229
H -1.762 -1.500 1.025 0.154 -0.094 0.024 -0.306 0.448 -0.849 0.055
H 3.130 0.291 -0.368 -0.104 0.053 0.005 1.250 2.024 -0.968 0.014
H 3.745 -1.357 -0.156 -0.152 0.031 0.033 8.996 -7.457 -0.613 0.809
H 2.743 -0.696 1.073 0.021 0.079 0.080 0.900 -0.080 -3.185 0.121
H 2.325 -3.643 -0.416 0.101 0.044 -0.072 -2.165 1.181 1.313 0.131
H 1.156 -2.875 0.832 -0.059 -0.015 -0.028 -0.697 0.506 5.169 0.056
H 0.577 -3.492 -0.650 0.092 0.042 -0.039 -1.517 -1.100 -0.438 0.084

Sum of the work: 6.096 eV. Energy above the relaxed shape: 6.226 eV